# Enthalpies of homolysis (computed, gas phase, 298.15 K, ±0.4 kcal/mol)

## C#CCC=NCO

bond	radicals formed	enthalpy of homolysis (kcal/mol)
C-C	[C]#C + [CH2]C=NCO	112.8
C-C	C#C[CH2] + [CH]=NCO	78.6
C-N	C#CCC=[N] + [CH2]O	75.3
C-O	C#CCC=N[CH2] + hydroxyl radical, [OH]	85.2
C-H	[C]#CCC=NCO + hydrogen atom, [H]	133.5
C-H	C#C[CH]C=NCO + hydrogen atom, [H]	80.9
C-H	C#CC[C]=NCO + hydrogen atom, [H]	98.8
C-H	C#CCC=N[CH]O + hydrogen atom, [H]	78.5
O-H	C#CCC=NC[O] + hydrogen atom, [H]	104.1

## CC(F)CS(C)(=O)=O

bond	radicals formed	enthalpy of homolysis (kcal/mol)
C-C	methyl radical, [CH3] + CS(=O)(=O)C[CH]F	92.0
C-F	C[CH]CS(C)(=O)=O + fluorine atom, [F]	112.6
C-C	C[CH]F + [CH2]S(C)(=O)=O	93.9
C-S	[CH2]C(C)F + C[S](=O)=O	72.8
C-S	CC(F)C[S](=O)=O + methyl radical, [CH3]	73.0
C-H	[CH2]C(F)CS(C)(=O)=O + hydrogen atom, [H]	103.5
C-H	C[C](F)CS(C)(=O)=O + hydrogen atom, [H]	96.8
C-H	CC(F)[CH]S(C)(=O)=O + hydrogen atom, [H]	103.0
C-H	[CH2]S(=O)(=O)CC(C)F + hydrogen atom, [H]	104.6